**Electron affinities of radicals, computed (gas phase, 298.15 K, machine-learned potential, ±0.02 eV)**

| radical | anion | electron affinity (eV) |
| --- | --- | --- |
| COC1CCN(C[NH])CC1 | COC1CCN(C[NH-])CC1 | 1.108 |
| CC(=O)ON1CCC([NH])C1 | CC(=O)ON1CCC([NH-])C1 | 1.278 |
| C=C(C)CC(=O)[C]1CCC1 | C=C(C)CC(=O)[C-]1CCC1 | 1.646 |
| C=C(C)[CH]C(=O)C1CCC1 | C=C(C)[CH-]C(=O)C1CCC1 | 1.864 |
| [CH2]C(=O)ON1CCC(N)C1 | [CH2-]C(=O)ON1CCC(N)C1 | 1.887 |
| [O]N=Cc1cnn[nH]1 | [O-]N=Cc1cnn[nH]1 | 2.699 |
| ON=CC1=CN=N[N]1 | ON=Cc1cnn[n-]1 | 3.573 |